**Conformers of CC(C)[C@@H]1CCC[C@@H](CN)C1, computed (gas phase, atoms numbered as in the SMILES, hydrogens last, ±0.4 kJ/mol)**

conformer: shape | relative energy (kJ/mol)
1: C1-C2-C4-C5 -58°; C7-C8-C9-N10 -174°; C8-C9-N10-H29 56°; C2 on C4 axial; C9 on C8 equatorial | 0.00
2: C1-C2-C4-C5 -58°; C7-C8-C9-N10 -61°; C8-C9-N10-H29 -66°; C2 on C4 axial; C9 on C8 equatorial | 0.85
3: C1-C2-C4-C5 59°; C7-C8-C9-N10 -62°; C8-C9-N10-H29 177°; C2 on C4 equatorial; C9 on C8 axial | 1.61
4: C1-C2-C4-C5 -59°; C7-C8-C9-N10 63°; C8-C9-N10-H29 59°; C2 on C4 axial; C9 on C8 equatorial | 2.68
5: C1-C2-C4-C5 59°; C7-C8-C9-N10 -175°; C8-C9-N10-H29 171°; C2 on C4 equatorial; C9 on C8 axial | 2.95